**Calculated conformers (isolated molecules, atoms numbered as in the SMILES, hydrogens last, machine-learned potential, ±0.4 kJ/mol)**

**NC(=O)/C=C/C(C=O)C=O**

conformer: shape | ΔE (kJ/mol)
- 1: H11-N1-C2-O3 4°; N1-C2-C4-C5 180°; C4-C5-C6-C7 89°; C5-C6-C7-O8 110°; C5-C6-C9-O10 87° | 0.00
- 2: H11-N1-C2-O3 -3°; N1-C2-C4-C5 -178°; C4-C5-C6-C7 22°; C5-C6-C7-O8 -101°; C5-C6-C9-O10 -136° | 1.49
- 3: H11-N1-C2-O3 -5°; N1-C2-C4-C5 -179°; C4-C5-C6-C7 -108°; C5-C6-C7-O8 113°; C5-C6-C9-O10 60° | 1.52
- 4: H11-N1-C2-O3 -159°; N1-C2-C4-C5 25°; C4-C5-C6-C7 130°; C5-C6-C7-O8 -2°; C5-C6-C9-O10 172° | 2.54
- 5: H11-N1-C2-O3 -170°; N1-C2-C4-C5 -176°; C4-C5-C6-C7 101°; C5-C6-C7-O8 120°; C5-C6-C9-O10 5° | 2.72

**NC(=O)/C=C\C(C=O)C=O**

- 1: H11-N1-C2-O3 4°; N1-C2-C4-C5 170°; C4-C5-C6-C7 81°; C5-C6-C7-O8 120°; C5-C6-C9-O10 2° | 0.00
- 2: H11-N1-C2-O3 -7°; N1-C2-C4-C5 -173°; C4-C5-C6-C7 62°; C5-C6-C7-O8 29°; C5-C6-C9-O10 -178° | 1.95
- 3: H11-N1-C2-O3 169°; N1-C2-C4-C5 -42°; C4-C5-C6-C7 -141°; C5-C6-C7-O8 -77°; C5-C6-C9-O10 -81°; hydrogen bond N1-H···O10 2.05 Å | 10.64

**[N-]=[N+]=NC(=O)Cc1ccccc1**

- 1: N2-N3-C4-O5 2°; N3-C4-C6-C7 80°; C4-C6-C7-C8 -103° | 0.00
- 2: N2-N3-C4-O5 2°; N3-C4-C6-C7 79°; C4-C6-C7-C8 -97° | 0.04
- 3: N2-N3-C4-O5 0°; N3-C4-C6-C7 -169°; C4-C6-C7-C8 -70° | 2.86

**CS(=O)(=O)C1(/C=N/O)CCCC1**

- 1: C1-S2-C5-C6 -68°; S2-C5-C6-N7 113°; C6-N7-O8-H17 -179° | 0.00
- 2: C1-S2-C5-C6 60°; S2-C5-C6-N7 -119°; C6-N7-O8-H17 179° | 1.65
- 3: C1-S2-C5-C6 51°; S2-C5-C6-N7 104°; C6-N7-O8-H17 179° | 11.71
- 4: C1-S2-C5-C6 177°; S2-C5-C6-N7 -131°; C6-N7-O8-H17 -178° | 14.66